**Computed electron affinities of radicals (isolated molecules, 298.15 K, ±0.4 kcal/mol)**

radical                anion                   electron affinity (kcal/mol)
[NH]C(=S)NS            [NH-]C(=S)NS            70.2
NC(=S)[N]S             NC(=S)[N-]S             60.8
NC(=S)N[S]             NC(=S)N[S-]             58.5
CC1[CH]C(=O)N(Cl)C1    CC1[CH-]C(=O)N(Cl)C1    47.0
O=C[C]1CCC(c2ccco2)C1  O=C[C-]1CCC(c2ccco2)C1  38.9